Computed conformers (gas phase, atoms numbered as in the SMILES, hydrogens last, ±0.1 kcal/mol)

CC(=O)C[C@](N)(O)CC(C)(C)C

conformer: shape | relative energy (kcal/mol)
1: C1-C2-C4-C5 165°; C2-C4-C5-N6 176°; C4-C5-N6-H18 -65°; C4-C5-O7-H20 -58°; C4-C5-C8-C9 -52°; hydrogen bond O7-H···O3 2.02 Å | 0.00
2: C1-C2-C4-C5 165°; C2-C4-C5-N6 173°; C4-C5-N6-H18 176°; C4-C5-O7-H20 -54°; C4-C5-C8-C9 162°; hydrogen bond O7-H···O3 1.95 Å | 0.02
3: C1-C2-C4-C5 -173°; C2-C4-C5-N6 65°; C4-C5-N6-H18 -177°; C4-C5-O7-H20 60°; C4-C5-C8-C9 -170°; hydrogen bond O7-H···O3 2.06 Å | 0.15
4: C1-C2-C4-C5 -175°; C2-C4-C5-N6 65°; C4-C5-N6-H18 179°; C4-C5-O7-H20 61°; C4-C5-C8-C9 -52°; hydrogen bond O7-H···O3 2.06 Å | 0.50
5: C1-C2-C4-C5 161°; C2-C4-C5-N6 174°; C4-C5-N6-H18 -62°; C4-C5-O7-H20 -54°; C4-C5-C8-C9 -171°; hydrogen bond O7-H···O3 1.97 Å | 1.00

CC(=O)C[C@](N)(O)CC(F)F

1: C1-C2-C4-C5 -169°; C2-C4-C5-N6 64°; C4-C5-N6-H17 -180°; C4-C5-O7-H19 59°; C4-C5-C8-C9 71°; hydrogen bond O7-H···O3 2.05 Å | 0.00
2: C1-C2-C4-C5 164°; C2-C4-C5-N6 174°; C4-C5-N6-H17 -70°; C4-C5-O7-H19 -51°; C4-C5-C8-C9 172°; hydrogen bond O7-H···O3 1.95 Å | 1.14
3: C1-C2-C4-C5 -173°; C2-C4-C5-N6 -58°; C4-C5-N6-H17 -63°; C4-C5-O7-H19 -173°; C4-C5-C8-C9 -176°; hydrogen bond N6-H···O3 2.24 Å | 2.59
4: C1-C2-C4-C5 -127°; C2-C4-C5-N6 57°; C4-C5-N6-H17 74°; C4-C5-O7-H19 41°; C4-C5-C8-C9 65°; hydrogen bond O7-H···O3 1.89 Å | 2.60
5: C1-C2-C4-C5 159°; C2-C4-C5-N6 179°; C4-C5-N6-H17 -179°; C4-C5-O7-H19 -53°; C4-C5-C8-C9 -45°; hydrogen bond O7-H···O3 1.97 Å | 2.92

CC(=O)C[C@](N)(O)CC1CCC1

1: C1-C2-C4-C5 -163°; C2-C4-C5-N6 60°; C4-C5-N6-H18 -67°; C4-C5-O7-H20 58°; C4-C5-C8-C9 62°; hydrogen bond O7-H···O3 2.08 Å | 0.00
2: C1-C2-C4-C5 -165°; C2-C4-C5-N6 61°; C4-C5-N6-H18 -67°; C4-C5-O7-H20 58°; C4-C5-C8-C9 59°; hydrogen bond O7-H···O3 2.08 Å | 0.38
3: C1-C2-C4-C5 164°; C2-C4-C5-N6 164°; C4-C5-N6-H18 -70°; C4-C5-O7-H20 -44°; C4-C5-C8-C9 60°; hydrogen bond O7-H···O3 1.88 Å | 1.69
4: C1-C2-C4-C5 106°; C2-C4-C5-N6 60°; C4-C5-N6-H18 -30°; C4-C5-O7-H20 151°; C4-C5-C8-C9 179°; hydrogen bond N6-H···O3 2.15 Å | 2.10
5: C1-C2-C4-C5 -119°; C2-C4-C5-N6 55°; C4-C5-N6-H18 78°; C4-C5-O7-H20 40°; C4-C5-C8-C9 58°; hydrogen bond O7-H···O3 1.93 Å | 2.16

CC(=O)C[C@](N)(O)COc1ccccc1

1: C1-C2-C4-C5 130°; C2-C4-C5-N6 173°; C4-C5-N6-H21 -179°; C4-C5-O7-H23 -34°; C4-C5-C8-O9 57°; hydrogen bond O7-H···O3 1.89 Å | 0.00
2: C1-C2-C4-C5 150°; C2-C4-C5-N6 -176°; C4-C5-N6-H21 -60°; C4-C5-O7-H23 -50°; C4-C5-C8-O9 -44°; hydrogen bond O7-H···O3 1.99 Å | 0.22
3: C1-C2-C4-C5 -102°; C2-C4-C5-N6 175°; C4-C5-N6-H21 -68°; C4-C5-O7-H23 -168°; C4-C5-C8-O9 177° | 0.34
4: C1-C2-C4-C5 -172°; C2-C4-C5-N6 65°; C4-C5-N6-H21 -62°; C4-C5-O7-H23 59°; C4-C5-C8-O9 55°; hydrogen bond O7-H···O3 2.09 Å | 0.55
5: C1-C2-C4-C5 105°; C2-C4-C5-N6 -59°; C4-C5-N6-H21 171°; C4-C5-O7-H23 -166°; C4-C5-C8-O9 172° | 0.65